**Proton affinities, computed (isolated molecules, 298.15 K, from a machine-learned potential, ±0.5 kcal/mol)**

**C#CCCC(=O)C(=O)O**

ion formed	atom	proton affinity (kcal/mol)
C#CCCC(=O)C(O)=[OH+]	O	186.4
C#CCCC(=[OH+])C(=O)O	O	185.5
C#CCCC(=O)C(=O)[OH2+]	O	168.6

**CCC(C=O)C=CC(=O)O**

ion formed	atom	proton affinity (kcal/mol)
CCC(C=O)C=CC(O)=[OH+]	O	207.6

**C=CCC(=O)C(=O)C(C)(C)C**

ion formed	atom	proton affinity (kcal/mol)
C=CCC(=O)C(=[OH+])C(C)(C)C	O	194.4
C=CCC(=[OH+])C(=O)C(C)(C)C	O	194.1